# Bonds broken and formed (calculated, gas phase, 298.15 K, bond dissociation enthalpies in kJ/mol, machine-learned potential, ±2 kJ/mol)

O=S(=O)(O)Oc1ncccc1Cl + chloromethane (CCl) -> methane (C) + O=S(=O)(O)Oc1nc(Cl)ccc1Cl
Broken: H-C in O=S(=O)(O)Oc1ncccc1Cl 465.3, C-Cl in chloromethane (CCl) 349.7
Formed: H-C in methane (C) 438.0, C-Cl in O=S(=O)(O)Oc1nc(Cl)ccc1Cl 394.9
ΔH = 815.0 - 832.9 = -17.9 kJ/mol